Distorted molecules: calculated positions (Å) and forces (meV/Å, ±9); atoms in the order of the SMILES, hydrogens last

Cc1ccc(-c2cccc(/C=C/Br)c2)cc1

Energy above the relaxed shape: 435 meV

C1: at (-4.308, 2.100, 1.433); force (-577, -1240, 777)
C2: at (-2.965, 1.573, 1.032); force (215, 774, 170)
C3: at (-1.843, 2.021, 1.723); force (1300, -1332, -734)
C4: at (-0.564, 1.537, 1.323); force (-620, 1508, 1658)
C5: at (-0.406, 0.703, 0.249); force (1295, -879, -224)
C6: at (0.948, 0.217, -0.153); force (300, 89, 267)
C7: at (2.046, 1.083, -0.089); force (-71, 1210, 205)
C8: at (3.317, 0.636, -0.507); force (-1690, 224, 845)
C9: at (3.462, -0.663, -0.908); force (1061, -291, -797)
C10: at (2.376, -1.534, -0.994); force (1692, -1055, -291)
C11: at (2.627, -2.905, -1.449); force (-718, -1854, 433)
C12: at (1.810, -3.969, -1.163); force (1207, 1567, -879)
Br13: at (2.201, -5.688, -1.809); force (-36, -13, 89)
C14: at (1.165, -1.117, -0.581); force (-1780, 2139, 542)
C15: at (-1.528, 0.272, -0.422); force (-503, 241, -493)
C16: at (-2.772, 0.732, -0.068); force (-1863, -240, -273)
H17: at (-5.089, 1.461, 1.020); force (-59, 97, -53)
H18: at (-4.455, 2.078, 2.535); force (277, 88, -684)
H19: at (-4.486, 3.096, 1.093); force (0, 741, -264)
H20: at (-1.926, 2.637, 2.602); force (-73, 183, 64)
H21: at (0.302, 1.841, 1.923); force (-286, -140, -342)
H22: at (1.901, 2.160, 0.274); force (242, -1754, -676)
H23: at (4.126, 1.306, -0.439); force (916, 514, -70)
H24: at (4.448, -1.015, -1.222); force (-320, 49, 102)
H25: at (3.561, -3.137, -1.972); force (-321, 304, 169)
H26: at (0.865, -3.878, -0.669); force (-193, -98, 255)
H27: at (0.305, -1.735, -0.619); force (-570, -682, -71)
H28: at (-1.446, -0.335, -1.293); force (170, -450, -426)
H29: at (-3.669, 0.417, -0.667); force (1005, 304, 701)

N/C(=C\S)C1CC1

Energy above the relaxed shape: 4509 meV

N1: at (1.305, 1.591, 0.187); force (-4205, -5747, -9098)
C2: at (0.218, 0.441, 0.388); force (5261, -1896, 595)
C3: at (0.205, -0.223, 1.585); force (-2718, 1183, 758)
S4: at (0.103, 0.796, 3.083); force (703, -358, -6)
C5: at (0.253, -0.529, -0.772); force (-4046, 4583, 700)
C6: at (-0.835, -1.419, -1.013); force (1313, -2093, -1062)
C7: at (-0.984, -0.069, -1.745); force (5444, -6819, -4284)
H8: at (1.091, 2.117, 0.884); force (-1533, 5176, 5552)
H9: at (0.725, 1.970, -0.794); force (2564, -390, 3510)
H10: at (-0.427, -1.149, 1.638); force (1025, 789, 50)
H11: at (1.387, 0.728, 3.515); force (-372, -115, -222)
H12: at (1.174, -0.473, -1.139); force (3518, -678, -2012)
H13: at (-1.330, -1.703, -0.159); force (-1906, 88, 1779)
H14: at (-0.510, -2.405, -1.419); force (-511, 1148, -834)
H15: at (-1.591, 0.502, -1.220); force (-3091, 3156, 1071)
H16: at (-0.717, -0.366, -2.950); force (-1447, 1972, 3502)